**Conformers of CC(C)[C@H]1CC[C@H]2CSCC[C@@]23CCS[C@@H]13 (calculated, gas phase, atoms numbered as in the SMILES, hydrogens last, machine-learned potential, ±0.4 kJ/mol)**

conformer: shape | ΔE (kJ/mol)
- 1: C1-C2-C4-C5 -176° | 0.0
- 2: C1-C2-C4-C5 -33° | 10.9
- 3: C1-C2-C4-C5 -48° | 11.4
- 4: C1-C2-C4-C5 -32° | 19.7
- 5: C1-C2-C4-C5 15°; C2 on C4 axial; C8 on C7 equatorial; C11 on C12 equatorial; C13 on C12 axial; S15 on C16 equatorial; C6 on C7 equatorial; C13 on C12 axial; C16 on C12 equatorial | 22.0